**Computed proton affinities (gas phase, 298.15 K, machine-learned potential, ±2 kJ/mol)**

**C=CC1C(=O)NC1C#N**

ion formed            atom  proton affinity (kJ/mol)
C=CC1C(=[OH+])NC1C#N  O     820.9
C=CC1C(=O)NC1C#[NH+]  N     768.8

**C=CC1C(=O)NC1c1ccccc1**

ion formed                 atom  proton affinity (kJ/mol)
C=CC1C(=[OH+])NC1c1ccccc1  O     880.1

**C=CC1CC(=O)N1**

ion formed         atom  proton affinity (kJ/mol)
C=CC1CC(=[OH+])N1  O     868.1

**C=CC1NC(=O)C1C1CO1**

ion formed              atom  proton affinity (kJ/mol)
C=CC1NC(=[OH+])C1C1CO1  O     872.2
C=CC1NC(=O)C1C1C[OH+]1  O     846.4

**C=CCC1C(=O)NC1SC**

ion formed            atom  proton affinity (kJ/mol)
C=CCC1C(=[OH+])NC1SC  O     882.4
C=CCC1C(=O)NC1[SH+]C  S     821.1

**C=CCC1CC(=O)N1**

ion formed          atom  proton affinity (kJ/mol)
C=CCC1CC(=[OH+])N1  O     875.4